# Proton affinities, calculated (isolated molecules, 298.15 K, ±2 kJ/mol)

## CC(=O)OCSCC(C)C

| ion formed | atom | proton affinity (kJ/mol) |
| --- | --- | --- |
| CC(=[OH+])OCSCC(C)C | O | 852 |
| CC(=O)OC[SH+]CC(C)C | S | 850 |
| CC(=O)[OH+]CSCC(C)C | O | 775 |

## CC(=O)OCSCC=O

| ion formed | atom | proton affinity (kJ/mol) |
| --- | --- | --- |
| CC(=[OH+])OCSCC=O | O | 864 |
| CC(=O)OCSCC=[OH+] | O | 843 |
| CC(=O)OC[SH+]CC=O | S | 826 |
| CC(=O)[OH+]CSCC=O | O | 821 |

## CC(=O)OCSCF

| ion formed | atom | proton affinity (kJ/mol) |
| --- | --- | --- |
| CC(=[OH+])OCSCF | O | 828 |
| CC(=O)OC[SH+]CF | S | 790 |
| CC(=O)[OH+]CSCF | O | 761 |

## CC(=O)OCSCN

| ion formed | atom | proton affinity (kJ/mol) |
| --- | --- | --- |
| CC(=O)OCSC[NH3+] | N | 941 |